Computed proton affinities (isolated molecules, 298.15 K, ±2 kJ/mol)

CC(=O)OCCCO[N+](=O)[O-]:

ion formed: atom | proton affinity (kJ/mol)
CC(=[OH+])OCCCO[N+](=O)[O-]: O | 837
CC(=O)[OH+]CCCO[N+](=O)[O-]: O | 773

Nc1cnccc1O:

Nc1c[nH+]ccc1O: N | 969
[NH3+]c1cnccc1O: N | 868